# Calculated enthalpies of isomers (gas phase, 298.15 K)

## C8H11F3 (±2 kJ/mol)

{"isomer": "CCC1=CCC[C@H]1C(F)(F)F", "enthalpy_above_the_lowest_of_these_kj_per_mol": 0}
{"isomer": "CC[C@H]1C[C@H]1/C=C/C(F)(F)F", "enthalpy_above_the_lowest_of_these_kj_per_mol": 107}
{"isomer": "FC(F)(F)/C=C/CC1CCC1", "enthalpy_above_the_lowest_of_these_kj_per_mol": 109}
{"isomer": "CC(C)CC=C=CC(F)(F)F", "enthalpy_above_the_lowest_of_these_kj_per_mol": 131}
{"isomer": "C=C[C@H](F)C[C@@H](C=C)C(F)F", "enthalpy_above_the_lowest_of_these_kj_per_mol": 136}

## C6H8F3P (±1.9 kJ/mol)

{"isomer": "CP(C)C#CCC(F)(F)F", "enthalpy_above_the_lowest_of_these_kj_per_mol": 0}
{"isomer": "CP(C)C=C=CC(F)(F)F", "enthalpy_above_the_lowest_of_these_kj_per_mol": 12}
{"isomer": "CP(C)C1=C[C@H]1C(F)(F)F", "enthalpy_above_the_lowest_of_these_kj_per_mol": 68}

## C12H11F3O (±1.1 kJ/mol)

{"isomer": "Cc1ccc([C@H](C=O)/C=C/C(F)(F)F)cc1", "enthalpy_above_the_lowest_of_these_kj_per_mol": 0}
{"isomer": "Cc1ccc([C@H](C=O)/C=C\\C(F)(F)F)cc1", "enthalpy_above_the_lowest_of_these_kj_per_mol": 9}

## C11H17N3O2 (±1.1 kJ/mol)

{"isomer": "c1ncc(OC[C@H]2OCC[C@H]3NCC[C@H]32)[nH]1", "enthalpy_above_the_lowest_of_these_kj_per_mol": 0}
{"isomer": "c1ncc(OC[C@H]2OCC[C@@H]3NCC[C@H]23)[nH]1", "enthalpy_above_the_lowest_of_these_kj_per_mol": 1}
{"isomer": "c1ncc(OC[C@H]2OCC[C@H]3NCC[C@@H]32)[nH]1", "enthalpy_above_the_lowest_of_these_kj_per_mol": 5}
{"isomer": "c1ncc(OC[C@H]2OCC[C@@H]3NCC[C@@H]23)[nH]1", "enthalpy_above_the_lowest_of_these_kj_per_mol": 23}

## C4H8O3Si (±1.5 kJ/mol)

{"isomer": "O=C(O)C/C(O)=C/[SiH3]", "enthalpy_above_the_lowest_of_these_kj_per_mol": 0}
{"isomer": "O=C[C@H](C[SiH3])C(=O)O", "enthalpy_above_the_lowest_of_these_kj_per_mol": 4}

## C10H18O2 (±2 kJ/mol)

{"isomer": "CC(=O)O[C@H]1CCC[C@@H]1C(C)C", "enthalpy_above_the_lowest_of_these_kj_per_mol": 0}
{"isomer": "CC(=O)OC/C=C/CC(C)(C)C", "enthalpy_above_the_lowest_of_these_kj_per_mol": 61}
{"isomer": "COC(=O)[C@H]1CC[C@@H]1C(C)(C)C", "enthalpy_above_the_lowest_of_these_kj_per_mol": 84}
{"isomer": "CC(C)CC(=O)OCC1CCC1", "enthalpy_above_the_lowest_of_these_kj_per_mol": 95}
{"isomer": "CC(C)(C)C/C=C/C(=O)CCO", "enthalpy_above_the_lowest_of_these_kj_per_mol": 99}
{"isomer": "OCC[C@H]1CCC=C[C@@H]1CCO", "enthalpy_above_the_lowest_of_these_kj_per_mol": 129}
{"isomer": "CC(C)[C@H](O)CC(=O)CC1CC1", "enthalpy_above_the_lowest_of_these_kj_per_mol": 137}
{"isomer": "CC#C[C@](O)(CC(C)(C)C)OC", "enthalpy_above_the_lowest_of_these_kj_per_mol": 242}

## C3H5NO5 (±1.7 kJ/mol)

{"isomer": "O=C(O)C[C@H](O)[N+](=O)[O-]", "enthalpy_above_the_lowest_of_these_kj_per_mol": 0}
{"isomer": "O=C(C[N+](=O)[O-])OCO", "enthalpy_above_the_lowest_of_these_kj_per_mol": 58}

## C8H15NO (±0.8 kJ/mol)

{"isomer": "CN(C)[C@]12CCO[C@H]1CC2", "enthalpy_above_the_lowest_of_these_kj_per_mol": 0}
{"isomer": "CN(C)[C@]12CCO[C@@H]1CC2", "enthalpy_above_the_lowest_of_these_kj_per_mol": 133}